# Computed heats of reaction (gas phase, 298.15 K, ±3 kJ/mol)

reaction                                                                                                      type                                                reaction enthalpy (kJ/mol)  ΔG (kJ/mol)
CC(=O)OCC(=O)S + C (methane) ⇌ CCOC(C)=O (ethyl acetate) + O=CS                                               exchange of groups with methane                     27                          17
CC(=O)OCC(=O)S + O (water) ⇌ CC(=O)O (acetic acid) + O=C(S)CO                                                 hydrolysis of the C(=O)-O bond                      6                           -1
CC(=O)OCC(=O)S + ClCl (chlorine) ⇌ CC(=O)OC(Cl)C(=O)S + Cl (hydrogen chloride)                                chlorination of a saturated carbon                  -105                        -103
CC(=O)OCC(=O)S + C (methane) ⇌ CC (ethane) + O=COCC(=O)S                                                      exchange of groups with methane                     45                          44
O=[N+]([O-])c1cnco1 + ClCl (chlorine) ⇌ O=[N+]([O-])c1ocnc1Cl + Cl (hydrogen chloride)                        chlorination of the aromatic ring                   -99                         -98
O=[N+]([O-])c1cnco1 + O[N+](=O)[O-] (nitric acid) ⇌ O=[N+]([O-])c1cnc([N+](=O)[O-])o1 + O (water)             nitration of the aromatic ring with nitric acid     -64                         -59
O=[N+]([O-])c1cnco1 + ClCl (chlorine) ⇌ O=[N+]([O-])c1cnc(Cl)o1 + Cl (hydrogen chloride)                      chlorination of the aromatic ring                   -103                        -101
O=[N+]([O-])c1cnco1 + O[N+](=O)[O-] (nitric acid) ⇌ O=[N+]([O-])c1ncoc1[N+](=O)[O-] + O (water)               nitration of the aromatic ring with nitric acid     -63                         -58
OCCc1ccccn1 (2-(2-hydroxyethyl)pyridine) + ClCl (chlorine) ⇌ OCCc1ccc(Cl)cn1 + Cl (hydrogen chloride)         chlorination of the aromatic ring                   -117                        -116
OCCc1ccccn1 (2-(2-hydroxyethyl)pyridine) ⇌ C=Cc1ccccn1 (2-vinylpyridine) + O (water)                          loss of water                                       39                          -9
OCCc1ccccn1 (2-(2-hydroxyethyl)pyridine) + ClCl (chlorine) ⇌ OC(Cl)Cc1ccccn1 + Cl (hydrogen chloride)         chlorination of a saturated carbon                  -149                        -146
OCCc1ccccn1 (2-(2-hydroxyethyl)pyridine) + O[N+](=O)[O-] (nitric acid) ⇌ O=[N+]([O-])c1cccnc1CCO + O (water)  nitration of the aromatic ring with nitric acid     -107                        -100
OCC1CCC(Cl)C1 ⇌ OCC1CC=CC1 + Cl (hydrogen chloride)                                                           loss of hydrogen chloride                           63                          17
OCC1CCC(Cl)C1 + C (methane) ⇌ CC1CCC(Cl)C1 + CO (methanol)                                                    exchange of groups with methane                     27                          18
OCC1CCC(Cl)C1 + ClCl (chlorine) ⇌ OCC1CCC(Cl)C1Cl + Cl (hydrogen chloride)                                    chlorination of a saturated carbon                  -127                        -124
OCC1CCC(Cl)C1 + O (water) ⇌ OCC1CCC(O)C1 + Cl (hydrogen chloride)                                             exchange of chlorine for hydroxyl                   17                          22
CCn1nnc(O)n1 + C (methane) ⇌ CC (ethane) + Cn1nnc(O)n1                                                        exchange of groups with methane                     20                          17
CCn1nnc(O)n1 + ClCl (chlorine) ⇌ Oc1nnn(CCCl)n1 + Cl (hydrogen chloride)                                      chlorination of a saturated carbon                  -110                        -107
CCn1nnc(O)n1 + ClCl (chlorine) ⇌ CC(Cl)n1nnc(O)n1 + Cl (hydrogen chloride)                                    chlorination of a saturated carbon                  -112                        -109
CC(=O)C=CC(O)CN + CN (methylamine) ⇌ CN=C(C)C=CC(O)CN + O (water)                                             imine formation with methylamine                    -1                          2
CC(=O)C=CC(O)CN + Cl (hydrogen chloride) ⇌ CC(=O)CC(Cl)C(O)CN                                                 addition of hydrogen chloride to the C=C bond       -63                         -17
CC(=O)C=CC(O)CN + ClCl (chlorine) ⇌ CC(=O)C=CC(O)(Cl)CN + Cl (hydrogen chloride)                              chlorination of a saturated carbon                  -148                        -144
CC(=O)C=CC(O)CN ⇌ CC(=O)C=CC(=O)CN + [H][H] (hydrogen)                                                        loss of hydrogen from the alcohol                   70                          30
CC(=O)c1ncon1 + CO (methanol) ⇌ COC(C)(O)c1ncon1                                                              addition of methanol to the carbonyl group          -43                         13
CC(=O)c1ncon1 + O (water) ⇌ CC(O)(O)c1ncon1                                                                   hydration of the carbonyl group                     -29                         21
CC(=O)c1ncon1 + NO (hydroxylamine) ⇌ CC(=NO)c1ncon1 + O (water)                                               oxime formation                                     -56                         -49
CC(=O)c1ncon1 + CN (methylamine) ⇌ CN=C(C)c1ncon1 + O (water)                                                 imine formation with methylamine                    -12                         -8
O=CCN=CCO + ClCl (chlorine) ⇌ O=CC(Cl)N=CCO + Cl (hydrogen chloride)                                          chlorination of a saturated carbon                  -121                        -117
O=CCN=CCO + C#N (hydrogen cyanide) ⇌ N#CC(O)CN=CCO                                                            addition of hydrogen cyanide to the carbonyl group  -66                         -18
O=CCN=CCO + [H][H] (hydrogen) ⇌ O=CCNCCO                                                                      hydrogenation of the C=N bond                       -86                         -46
O=CCN=CCO + CN (methylamine) ⇌ CN=CCN=CCO + O (water)                                                         imine formation with methylamine                    -25                         -18
C=CCC1C=CCC1 + ClCl (chlorine) ⇌ C=CC(Cl)C1C=CCC1 + Cl (hydrogen chloride)                                    chlorination of a saturated carbon                  -130                        -127
C=CCC1C=CCC1 + BrBr (bromine) ⇌ BrCC(Br)CC1C=CCC1                                                             addition of bromine to the C=C bond                 -127                        -78
C=CCC1C=CCC1 + BrBr (bromine) ⇌ C=CCC1CCC(Br)C1Br                                                             addition of bromine to the C=C bond                 -126                        -76
C=CCC1C=CCC1 + C (methane) ⇌ C=C (ethylene) + CCC1C=CCC1                                                      exchange of groups with methane                     22                          19
C#Cc1nn[nH]n1 + [H][H] (hydrogen) ⇌ C=Cc1nn[nH]n1                                                             hydrogenation of the C#C bond to C=C                -193                        -156
NC1CCC(CO)C1 ⇌ C=C1CCC(N)C1 + O (water)                                                                       loss of water                                       41                          -10
NC1CCC(CO)C1 + ClCl (chlorine) ⇌ NC1CC(Cl)C(CO)C1 + Cl (hydrogen chloride)                                    chlorination of a saturated carbon                  -118                        -120
NC1CCC(CO)C1 ⇌ NC1CCC(C=O)C1 + [H][H] (hydrogen)                                                              loss of hydrogen from the alcohol                   78                          39
NC1CCC(CO)C1 + C (methane) ⇌ CC1CCC(N)C1 + CO (methanol)                                                      exchange of groups with methane                     39                          26